Conformers of C=C[C@H]1CSC[C@H](Cl)[C@H](Cl)C1, calculated (gas phase, atoms numbered as in the SMILES, hydrogens last, ±0.1 kcal/mol)

conformer: shape, ΔE (kcal/mol)
1: C1-C2-C3-C4 -1°, 0.00
2: C1-C2-C3-C4 -125°, 0.13
3: C1-C2-C3-C4 115°, 0.38
4: C1-C2-C3-C4 126°, 0.41
5: C1-C2-C3-C4 -5°, 0.84